Computed reaction energies (gas phase, 298.15 K, machine-learned potential, ±0.02 eV):

reaction	heat of reaction (eV)	ΔG (eV)
COC(=O)CC#N + ClCl (chlorine) = COC(=O)C(Cl)C#N + Cl (hydrogen chloride)	-0.847	-0.825
C=C(C)C(=O)OC + BrBr (bromine) = COC(=O)C(C)(Br)CBr	-1.095	-0.593
OCCOCCCl + C (methane) = CCOCCO + CCl (chloromethane)	0.129	0.081